Distorted molecules: computed positions (Å) and forces (eV/Å, ±0.009); atoms in the order of the SMILES, hydrogens last

CC(=O)OC(O)(O)CS

Energy above the relaxed shape: 7.207 eV

| atom | x (Å) | y (Å) | z (Å) | Fx (eV/Å) | Fy (eV/Å) | Fz (eV/Å) |
| --- | --- | --- | --- | --- | --- | --- |
| C1 | -1.887 | -2.323 | 0.058 | -0.680 | 4.889 | 5.143 |
| C2 | -0.599 | -1.274 | -0.158 | -0.818 | -19.875 | -9.996 |
| O3 | 0.254 | -2.044 | -1.078 | -2.492 | 5.153 | 4.548 |
| O4 | -0.585 | -0.276 | 0.374 | 2.003 | 10.340 | 4.151 |
| C5 | 0.623 | 0.591 | -0.206 | -5.159 | 3.042 | -0.372 |
| O6 | 0.279 | 0.731 | -1.575 | -4.416 | -6.632 | 3.347 |
| O7 | 1.738 | 0.051 | -0.191 | 4.325 | 4.941 | 6.802 |
| C8 | 0.453 | 1.838 | 0.841 | -4.182 | -0.846 | -3.126 |
| S9 | 1.315 | 3.111 | 0.080 | 4.810 | -0.344 | 0.945 |
| H10 | -1.916 | -3.324 | -0.238 | 0.746 | -1.002 | -1.116 |
| H11 | -2.854 | -1.761 | -0.113 | 1.049 | -0.650 | -0.533 |
| H12 | -2.027 | -2.357 | 1.293 | 0.622 | -0.113 | -2.735 |
| H13 | 0.616 | 1.495 | -1.726 | 3.319 | 8.151 | -2.391 |
| H14 | 1.764 | -0.691 | -0.617 | -0.013 | -7.449 | -4.707 |
| H15 | 0.667 | 1.398 | 1.802 | 0.191 | 0.601 | 0.436 |
| H16 | -0.722 | 2.376 | 0.745 | 3.035 | -2.447 | 0.572 |
| H17 | 2.636 | 2.285 | 0.365 | -2.338 | 2.242 | -0.969 |

C[C@@H]1CC[C@H]1[S@](C)=O

Energy above the relaxed shape: 7.718 eV

| atom | x (Å) | y (Å) | z (Å) | Fx (eV/Å) | Fy (eV/Å) | Fz (eV/Å) |
| --- | --- | --- | --- | --- | --- | --- |
| C1 | -1.961 | -0.065 | -0.525 | 1.728 | -1.035 | 14.830 |
| C2 | -0.622 | -0.582 | 0.108 | 1.990 | -0.507 | -6.876 |
| C3 | -0.513 | -1.171 | 1.362 | -4.690 | -7.264 | 6.359 |
| C4 | 0.698 | -0.539 | 1.911 | 1.427 | -5.072 | -14.001 |
| C5 | 0.436 | 0.374 | 0.555 | 1.587 | 2.349 | 2.354 |
| S6 | 1.952 | 0.790 | -0.439 | 4.070 | -9.774 | 6.152 |
| C7 | 1.214 | 1.430 | -1.591 | -7.656 | 2.728 | -10.247 |
| O8 | 2.348 | -0.678 | -0.983 | -0.151 | 3.343 | 1.326 |
| H9 | -2.199 | 0.627 | 0.475 | -0.698 | -1.264 | -3.325 |
| H10 | -1.725 | 0.301 | -1.297 | 2.923 | 6.346 | -10.331 |
| H11 | -2.551 | -0.817 | -0.749 | -3.353 | -3.604 | -0.139 |
| H12 | 0.013 | -1.250 | -0.691 | -1.581 | 1.164 | 1.532 |
| H13 | -1.396 | -1.027 | 2.051 | 0.409 | 0.613 | -0.723 |
| H14 | -0.661 | -2.436 | 1.360 | 1.018 | 3.022 | 0.063 |
| H15 | 1.635 | -1.246 | 1.348 | -2.135 | 1.775 | 2.053 |
| H16 | 1.042 | -0.150 | 2.663 | 2.493 | 3.858 | 8.422 |
| H17 | 0.062 | 1.349 | 0.853 | -0.310 | 0.380 | 0.063 |
| H18 | 0.721 | 2.278 | -1.217 | -1.182 | 1.326 | 0.531 |
| H19 | 1.777 | 1.837 | -2.357 | 1.971 | 0.667 | -1.247 |
| H20 | 0.373 | 0.839 | -2.439 | 2.141 | 0.949 | 3.202 |

O=C[C@@H](C[N+](=O)[O-])C(F)(F)F

Energy above the relaxed shape: 5.976 eV

| atom | x (Å) | y (Å) | z (Å) | Fx (eV/Å) | Fy (eV/Å) | Fz (eV/Å) |
| --- | --- | --- | --- | --- | --- | --- |
| O1 | -0.560 | -2.231 | -0.649 | 2.662 | 2.109 | -0.332 |
| C2 | -0.679 | -1.301 | 0.146 | -9.358 | -8.809 | 0.597 |
| C3 | -0.343 | 0.000 | 0.323 | 3.080 | 3.143 | 1.377 |
| C4 | 1.004 | 0.126 | -0.339 | -2.250 | 4.720 | -6.805 |
| N5 | 2.142 | -0.700 | -0.122 | -9.173 | 1.654 | 11.874 |
| O6 | 2.924 | -0.631 | -0.888 | 8.918 | -1.490 | -6.136 |
| O7 | 2.009 | -1.023 | 1.188 | 2.395 | -0.957 | -3.196 |
| C8 | -1.394 | 1.097 | 0.175 | -3.588 | -3.598 | -3.909 |
| F9 | -2.486 | 0.814 | 1.027 | 2.732 | 1.327 | -2.302 |
| F10 | -0.975 | 2.274 | 0.181 | 0.290 | 1.620 | 1.055 |
| F11 | -1.979 | 1.035 | -1.437 | 1.253 | -0.248 | 4.370 |
| H12 | -1.666 | -1.662 | 0.792 | 2.129 | 1.455 | -0.121 |
| H13 | -0.243 | 0.061 | 1.425 | 0.606 | 0.056 | -0.196 |
| H14 | 1.162 | 1.234 | -0.295 | 1.459 | -0.998 | 0.426 |
| H15 | 1.010 | 0.067 | -1.612 | -1.155 | 0.017 | 3.297 |

CP(C)C=C=CCl

Energy above the relaxed shape: 1.580 eV

| atom | x (Å) | y (Å) | z (Å) | Fx (eV/Å) | Fy (eV/Å) | Fz (eV/Å) |
| --- | --- | --- | --- | --- | --- | --- |
| C1 | -1.411 | -1.691 | 0.475 | -0.030 | -0.010 | -0.039 |
| P2 | -0.257 | -0.525 | 1.304 | 0.297 | 0.099 | -0.299 |
| C3 | -0.940 | 1.069 | 0.720 | -0.038 | 0.012 | 0.040 |
| C4 | 1.154 | -0.705 | 0.161 | 1.714 | 4.206 | -2.861 |
| C5 | 1.687 | 0.390 | -0.651 | -7.265 | -16.436 | 11.531 |
| C6 | 2.070 | 1.282 | -1.263 | 5.135 | 11.326 | -7.375 |
| Cl7 | 1.502 | 1.606 | -2.874 | -0.105 | 0.310 | -0.672 |
| H8 | -1.546 | -1.446 | -0.579 | 0.010 | -0.002 | 0.029 |
| H9 | -2.375 | -1.651 | 0.981 | -0.006 | -0.001 | 0.017 |
| H10 | -1.029 | -2.707 | 0.561 | 0.003 | -0.010 | 0.003 |
| H11 | -1.069 | 1.087 | -0.362 | 0.007 | -0.020 | -0.005 |
| H12 | -1.904 | 1.226 | 1.204 | 0.008 | 0.018 | -0.013 |
| H13 | -0.277 | 1.882 | 1.012 | 0.003 | 0.003 | 0.010 |
| H14 | 1.639 | -1.676 | 0.139 | 0.152 | 0.204 | -0.181 |
| H15 | 2.811 | 1.982 | -0.911 | 0.114 | 0.300 | -0.186 |

CC(=O)[C@@H]1C(=O)NC(=O)[C@@H]1CO

Energy above the relaxed shape: 2.810 eV

| atom | x (Å) | y (Å) | z (Å) | Fx (eV/Å) | Fy (eV/Å) | Fz (eV/Å) |
| --- | --- | --- | --- | --- | --- | --- |
| C1 | -2.446 | 0.532 | -0.312 | 3.276 | -5.355 | 6.845 |
| C2 | -1.315 | -0.120 | -1.038 | -0.271 | -0.435 | 10.718 |
| O3 | -1.210 | -0.071 | -2.143 | 1.269 | 0.231 | -10.607 |
| C4 | -0.249 | -0.926 | -0.175 | 0.554 | -0.676 | -0.860 |
| C5 | -0.442 | -1.038 | 1.364 | 6.076 | 0.939 | -5.254 |
| O6 | -1.397 | -1.377 | 1.869 | -6.248 | -1.693 | 3.946 |
| N7 | 0.811 | -0.882 | 1.921 | -0.593 | 0.406 | -7.072 |
| C8 | 1.876 | -0.555 | 1.031 | -11.707 | -1.971 | -2.582 |
| O9 | 2.913 | -0.347 | 1.329 | 11.004 | 2.078 | 3.011 |
| C10 | 1.246 | -0.511 | -0.357 | -0.529 | 0.673 | -0.675 |
| C11 | 1.336 | 0.906 | -0.910 | 3.322 | -1.164 | -1.537 |
| O12 | 0.551 | 1.632 | -0.093 | -1.267 | 4.798 | 0.493 |
| H13 | -3.055 | -0.326 | 0.214 | 1.011 | 1.673 | -0.982 |
| H14 | -2.056 | 1.156 | 0.515 | -0.205 | -0.357 | -0.430 |
| H15 | -2.978 | 1.033 | -0.900 | -4.459 | 4.045 | -4.897 |
| H16 | -0.292 | -1.934 | -0.669 | -0.369 | 0.533 | 0.973 |
| H17 | 0.899 | -0.888 | 2.809 | 1.021 | -0.113 | 7.563 |
| H18 | 1.825 | -1.156 | -1.004 | -0.067 | -0.330 | -0.151 |
| H19 | 2.434 | 1.237 | -0.916 | -1.218 | -0.372 | 0.337 |
| H20 | 1.061 | 0.945 | -1.975 | -0.355 | -0.165 | 0.284 |
| H21 | 0.602 | 2.623 | -0.373 | -0.246 | -2.744 | 0.878 |

O=C(CCO)C(=O)[N+](=O)[O-]

Energy above the relaxed shape: 0.355 eV

| atom | x (Å) | y (Å) | z (Å) | Fx (eV/Å) | Fy (eV/Å) | Fz (eV/Å) |
| --- | --- | --- | --- | --- | --- | --- |
| O1 | 0.401 | 1.116 | 0.728 | -0.011 | -0.017 | -0.028 |
| C2 | -0.137 | 0.106 | 0.348 | 0.000 | 0.069 | 0.023 |
| C3 | 0.309 | -0.751 | -0.794 | -0.013 | -0.021 | 0.003 |
| C4 | 1.573 | -0.212 | -1.440 | 0.029 | 0.002 | 0.026 |
| O5 | 1.359 | 1.046 | -2.044 | -0.010 | 0.050 | 0.018 |
| C6 | -1.402 | -0.359 | 1.080 | 0.092 | -0.159 | 0.295 |
| O7 | -2.064 | -1.310 | 0.830 | 0.022 | 0.114 | 0.014 |
| N8 | -1.761 | 0.551 | 2.231 | 1.466 | -0.657 | 3.705 |
| O9 | -2.513 | 1.470 | 1.971 | 0.479 | -0.491 | 0.411 |
| O10 | -1.212 | 0.238 | 3.410 | -2.045 | 1.152 | -4.427 |
| H11 | -0.507 | -0.800 | -1.518 | -0.001 | 0.002 | 0.002 |
| H12 | 0.447 | -1.770 | -0.421 | 0.002 | 0.004 | -0.002 |
| H13 | 2.377 | -0.163 | -0.701 | -0.017 | -0.006 | -0.015 |
| H14 | 1.886 | -0.887 | -2.233 | -0.002 | -0.006 | 0.003 |
| H15 | 1.292 | 1.697 | -1.340 | 0.009 | -0.033 | -0.028 |

NCC=C=O

Energy above the relaxed shape: 2.790 eV

| atom | x (Å) | y (Å) | z (Å) | Fx (eV/Å) | Fy (eV/Å) | Fz (eV/Å) |
| --- | --- | --- | --- | --- | --- | --- |
| N1 | -0.783 | 0.020 | -1.449 | 0.176 | 0.101 | 0.193 |
| C2 | 0.081 | -0.600 | -0.452 | -0.196 | -0.296 | -0.318 |
| C3 | 0.631 | 0.326 | 0.613 | -0.320 | -0.050 | 0.848 |
| C4 | 0.236 | 0.247 | 1.863 | -2.990 | -0.751 | 9.276 |
| O5 | -0.235 | 0.124 | 3.295 | 3.265 | 0.836 | -10.000 |
| H6 | -0.272 | 0.726 | -1.962 | -0.010 | 0.000 | -0.045 |
| H7 | -1.548 | 0.496 | -0.992 | -0.066 | -0.015 | -0.001 |
| H8 | -0.474 | -1.405 | 0.026 | 0.025 | 0.053 | 0.034 |
| H9 | 0.912 | -1.065 | -0.980 | 0.048 | 0.043 | 0.066 |
| H10 | 1.343 | 1.101 | 0.371 | 0.069 | 0.078 | -0.051 |

N[C@@H]1CC[C@@H](c2ccc(Cl)cc2)C1

Energy above the relaxed shape: 5.524 eV

| atom | x (Å) | y (Å) | z (Å) | Fx (eV/Å) | Fy (eV/Å) | Fz (eV/Å) |
| --- | --- | --- | --- | --- | --- | --- |
| N1 | 0.526 | 1.583 | 3.045 | 3.119 | -0.987 | 2.718 |
| C2 | -0.474 | 1.425 | 2.200 | -5.846 | 3.612 | -6.994 |
| C3 | -1.301 | 0.156 | 2.230 | 3.521 | 0.032 | -4.710 |
| C4 | -0.233 | -0.950 | 1.519 | -7.295 | 6.974 | -7.489 |
| C5 | 0.546 | 0.012 | 0.382 | 1.477 | 1.012 | 10.114 |
| C6 | 0.377 | -0.408 | -0.854 | 2.889 | -3.952 | -10.568 |
| C7 | 1.644 | -0.754 | -1.774 | -6.433 | 0.636 | 3.243 |
| C8 | 1.465 | -1.326 | -2.964 | 2.007 | 0.968 | -3.121 |
| C9 | 0.227 | -1.412 | -3.552 | -0.623 | -0.894 | -1.205 |
| Cl10 | 0.116 | -1.862 | -5.282 | -0.005 | 0.190 | 1.259 |
| C11 | -0.897 | -1.186 | -2.808 | 2.781 | -0.066 | -1.040 |
| C12 | -0.786 | -0.699 | -1.554 | -2.661 | 0.896 | 3.997 |
| C13 | 0.017 | 1.430 | 0.726 | 1.598 | 1.506 | -3.781 |
| H14 | 0.175 | 1.537 | 3.974 | 0.370 | 0.369 | 0.938 |
| H15 | 1.043 | 2.405 | 2.832 | 0.406 | 0.487 | 0.403 |
| H16 | -1.207 | 2.479 | 2.088 | 1.039 | -2.511 | 0.866 |
| H17 | -2.165 | 0.203 | 1.589 | -0.365 | 0.275 | 0.224 |
| H18 | -1.450 | -0.044 | 3.179 | -1.414 | -1.650 | 4.551 |
| H19 | -0.871 | -1.605 | 0.994 | -0.045 | -1.436 | -0.102 |
| H20 | 0.298 | -1.176 | 2.220 | 6.336 | -3.511 | 7.288 |
| H21 | 1.621 | -0.067 | 0.779 | -1.290 | 0.219 | -1.029 |
| H22 | 2.549 | -0.561 | -1.402 | 3.377 | 0.704 | 1.468 |
| H23 | 2.329 | -1.333 | -3.670 | -0.545 | -0.616 | 0.809 |
| H24 | -1.784 | -1.421 | -3.202 | -3.320 | -0.541 | -1.348 |
| H25 | -1.830 | -0.617 | -1.019 | 2.133 | 0.104 | -0.735 |
| H26 | 0.942 | 2.198 | 0.419 | -2.319 | -1.558 | 1.270 |
| H27 | -0.741 | 1.660 | -0.213 | 1.107 | -0.265 | 2.975 |